Computed vibrations (gas phase, harmonic)

CC(=O)NCC(C)(C)[C@@H]1C[C@@H]2COCO[C@@H]2[C@@H](O)C1, C14H25NO4:

Vibrational wavenumbers, cm⁻¹: 36, 38, 50, 65, 88, 99, 114, 139, 158, 177, 220, 232, 255, 263, 270, 282, 303, 326, 332, 367, 391, 404, 431, 440, 448, 464, 471, 490, 494, 535, 566, 581, 610, 626, 656, 688, 788, 841, 853, 892, 921, 924, 945, 954, 972, 980, 993, 1000, 1009, 1017, 1047, 1060, 1067, 1083, 1096, 1114, 1125, 1130, 1143, 1152, 1172, 1198, 1202, 1221, 1241, 1260, 1266, 1282, 1287, 1300, 1311, 1312, 1330, 1337, 1346, 1347, 1377, 1383, 1390, 1397, 1402, 1407, 1410, 1414, 1418, 1423, 1446, 1447, 1478, 1479, 1489, 1494, 1495, 1497, 1505, 1508, 1513, 1521, 1526, 1561, 1740, 2957, 2975, 2988, 3010, 3023, 3026, 3032, 3044, 3048, 3057, 3063, 3076, 3092, 3099, 3103, 3110, 3114, 3116, 3119, 3126, 3139, 3146, 3150, 3664, 3781
Zero-point energy: 1025.2 kJ/mol
Entropy at 298.15 K (vibrations below 60 cm^-1 counted as 60): 590.3 J/(mol K)
Rotational constants (GHz): 0.534, 0.255, 0.217

CC(=O)NCC(C)(C)[C@@H]1C[C@@H]2COCO[C@H]2[C@H](O)C1, C14H25NO4:

Vibrational wavenumbers, cm⁻¹: 34, 41, 54, 61, 87, 97, 133, 146, 168, 190, 210, 232, 243, 269, 279, 286, 316, 331, 346, 360, 380, 393, 407, 418, 446, 450, 486, 491, 503, 514, 544, 553, 595, 636, 648, 698, 795, 851, 862, 874, 903, 936, 953, 958, 965, 985, 999, 1015, 1026, 1042, 1054, 1059, 1076, 1088, 1106, 1111, 1116, 1126, 1136, 1146, 1178, 1192, 1207, 1218, 1238, 1259, 1259, 1263, 1283, 1294, 1305, 1310, 1323, 1336, 1341, 1352, 1363, 1377, 1389, 1397, 1402, 1404, 1408, 1412, 1422, 1427, 1440, 1443, 1478, 1481, 1487, 1494, 1496, 1498, 1504, 1508, 1516, 1520, 1521, 1560, 1746, 2951, 2958, 2976, 3005, 3008, 3015, 3022, 3032, 3035, 3041, 3044, 3055, 3080, 3092, 3103, 3107, 3115, 3118, 3122, 3132, 3134, 3153, 3155, 3660, 3818
Zero-point energy: 1024.0 kJ/mol
Entropy at 298.15 K (vibrations below 60 cm^-1 counted as 60): 590.1 J/(mol K)
Rotational constants (GHz): 0.566, 0.226, 0.205

CC(=O)NCC(C)(C)CN(C)c1nncnc1C(=O)O/C=N/O, C13H20N6O4:

Vibrational wavenumbers, cm⁻¹: 30, 36, 51, 61, 66, 76, 79, 93, 100, 123, 140, 152, 163, 177, 190, 202, 215, 221, 241, 262, 281, 285, 316, 324, 332, 337, 369, 378, 394, 423, 443, 454, 475, 482, 515, 544, 591, 614, 620, 632, 653, 674, 686, 756, 780, 807, 824, 871, 900, 908, 917, 929, 940, 961, 978, 1002, 1010, 1020, 1061, 1065, 1070, 1085, 1099, 1128, 1141, 1152, 1160, 1186, 1212, 1220, 1252, 1276, 1280, 1283, 1288, 1310, 1323, 1345, 1395, 1402, 1407, 1414, 1432, 1440, 1462, 1474, 1479, 1489, 1491, 1493, 1497, 1504, 1508, 1513, 1520, 1527, 1540, 1547, 1558, 1595, 1713, 1731, 1825, 3021, 3022, 3033, 3038, 3044, 3057, 3090, 3108, 3111, 3113, 3116, 3123, 3125, 3133, 3139, 3151, 3208, 3225, 3645, 3650
Zero-point energy: 910.1 kJ/mol
Entropy at 298.15 K (vibrations below 60 cm^-1 counted as 60): 679.1 J/(mol K)
Rotational constants (GHz): 0.370, 0.210, 0.155

CC(=O)NCC(C)(C)CN(C)c1nncnc1C(=O)O/C=N\O, C13H20N6O4:

Vibrational wavenumbers, cm⁻¹: 20, 30, 48, 55, 57, 72, 79, 91, 94, 123, 132, 145, 151, 197, 204, 212, 224, 244, 248, 266, 282, 299, 303, 311, 324, 344, 356, 393, 415, 425, 441, 458, 476, 497, 515, 560, 571, 596, 623, 635, 637, 667, 708, 751, 780, 818, 831, 891, 900, 914, 919, 928, 939, 946, 960, 970, 994, 1012, 1041, 1052, 1060, 1083, 1092, 1129, 1134, 1141, 1151, 1183, 1201, 1215, 1239, 1276, 1283, 1289, 1302, 1322, 1329, 1358, 1384, 1394, 1400, 1406, 1410, 1435, 1451, 1460, 1471, 1480, 1493, 1494, 1497, 1502, 1503, 1510, 1515, 1527, 1529, 1537, 1560, 1597, 1726, 1745, 1831, 3001, 3026, 3029, 3032, 3041, 3049, 3094, 3098, 3102, 3106, 3113, 3116, 3123, 3124, 3127, 3158, 3228, 3258, 3618, 3834
Zero-point energy: 909.7 kJ/mol
Entropy at 298.15 K (vibrations below 60 cm^-1 counted as 60): 677.8 J/(mol K)
Rotational constants (GHz): 0.307, 0.269, 0.224